Computed enthalpies of isomers (gas phase, 298.15 K, from a machine-learned potential, ±0.3 kcal/mol):

C14H19NS

| isomer | relative enthalpy (kcal/mol) |
| --- | --- |
| C=C[C@H](S/C=C\C(C)C)c1ccc(N)cc1 | 0.0 |
| C=C[C@H](S/C=C/C(C)C)c1ccc(N)cc1 | 0.6 |

C6H11BO4

| isomer | relative enthalpy (kcal/mol) |
| --- | --- |
| O=C[C@H]1CCC[C@@H](B(O)O)O1 | 0.0 |
| O=C[C@H]1CCC[C@H](B(O)O)O1 | 3.7 |

C11H16N4O

| isomer | relative enthalpy (kcal/mol) |
| --- | --- |
| O=C(N[C@H]1C[C@H]2NCCC[C@H]21)c1cnc[nH]1 | 0.0 |
| O=C(N[C@H]1C[C@@H]2NCCC[C@@H]21)c1cnc[nH]1 | 0.6 |
| O=C(N[C@H]1C[C@H]2NCCC[C@@H]21)c1cnc[nH]1 | 7.5 |
| O=C(N[C@H]1C[C@@H]2NCCC[C@H]21)c1cnc[nH]1 | 9.4 |